Bond dissociation enthalpies (calculated, isolated molecules, 298.15 K, from a machine-learned potential, ±0.6 kcal/mol):

CC(=O)NC1CCCC(c2ccccc2)C1

bond: radicals formed, bond dissociation enthalpy (kcal/mol)
C-C: [CH3] (methyl radical) + O=[C]NC1CCCC(c2ccccc2)C1, 88.0
C-N: C[C]=O (acetyl radical) + [NH]C1CCCC(c2ccccc2)C1, 96.9
C-N: CC([NH])=O + [CH]1CCCC(c2ccccc2)C1, 96.6
C-C: CC(=O)NC1C[CH]CCC1 + [c]1ccccc1 (phenyl radical), 102.0
C-H: [CH2]C(=O)NC1CCCC(c2ccccc2)C1 + [H] (hydrogen atom), 98.4
N-H: CC(=O)[N]C1CCCC(c2ccccc2)C1 + [H] (hydrogen atom), 107.3
C-H: CC(=O)N[C]1CCCC(c2ccccc2)C1 + [H] (hydrogen atom), 95.2
C-H: CC(=O)NC1[CH]CCC(c2ccccc2)C1 + [H] (hydrogen atom), 99.6
C-H: CC(=O)NC1C[CH]CC(c2ccccc2)C1 + [H] (hydrogen atom), 99.1
C-H: CC(=O)NC1CC[CH]C(c2ccccc2)C1 + [H] (hydrogen atom), 99.1
C-H: CC(=O)NC1CCC[C](c2ccccc2)C1 + [H] (hydrogen atom), 87.9
C-H: CC(=O)NC1CCCC(c2[c]cccc2)C1 + [H] (hydrogen atom), 111.8
C-H: CC(=O)NC1CCCC(c2c[c]ccc2)C1 + [H] (hydrogen atom), 112.4
C-H: CC(=O)NC1CCCC(c2cc[c]cc2)C1 + [H] (hydrogen atom), 112.9
C-H: CC(=O)NC1[CH]C(c2ccccc2)CCC1 + [H] (hydrogen atom), 99.5

CC(=O)OC1CCCC(C(=O)O)C1

C-C: [CH3] (methyl radical) + O=[C]OC1CCCC(C(=O)O)C1, 93.6
C-O: C[C]=O (acetyl radical) + [O]C1CCCC(C(=O)O)C1, 100.9
C-O: CC([O])=O + O=C(O)C1C[CH]CCC1, 90.5
C-C: CC(=O)OC1C[CH]CCC1 + O=[C]O, 91.5
C-O: CC(=O)OC1CCCC([C]=O)C1 + [OH] (hydroxyl radical), 109.3
C-H: [CH2]C(=O)OC1CCCC(C(=O)O)C1 + [H] (hydrogen atom), 98.5
C-H: CC(=O)O[C]1CCCC(C(=O)O)C1 + [H] (hydrogen atom), 99.4
C-H: CC(=O)OC1[CH]CCC(C(=O)O)C1 + [H] (hydrogen atom), 100.1
C-H: CC(=O)OC1C[CH]CC(C(=O)O)C1 + [H] (hydrogen atom), 99.2
C-H: CC(=O)OC1CC[CH]C(C(=O)O)C1 + [H] (hydrogen atom), 99.9
C-H: CC(=O)OC1CCC[C](C(=O)O)C1 + [H] (hydrogen atom), 91.0
O-H: CC(=O)OC1CCCC(C([O])=O)C1 + [H] (hydrogen atom), 109.6
C-H: CC(=O)OC1[CH]C(C(=O)O)CCC1 + [H] (hydrogen atom), 100.8